Calculated conformers (gas phase, atoms numbered as in the SMILES, hydrogens last, ±0.004 eV)

**CN/C=C(/NO/C=N\O)c1c(CCO)sc(OC(F)(F)F)c1N**

{"conformer": "1", "shape": "C1-N2-C3-C4 -156°; C3-C4-N5-O6 -20°; C4-N5-O6-C7 113°; N5-O6-C7-N8 -173°; C7-N8-O9-H31 -179°", "delta_e_ev": 0.000}
{"conformer": "2", "shape": "C1-N2-C3-C4 35°; C3-C4-N5-O6 -109°; C4-N5-O6-C7 -121°; N5-O6-C7-N8 -180°; C7-N8-O9-H31 -180°", "delta_e_ev": 0.046}
{"conformer": "3", "shape": "C1-N2-C3-C4 21°; C3-C4-N5-O6 -1°; C4-N5-O6-C7 91°; N5-O6-C7-N8 16°; C7-N8-O9-H31 1°; hydrogen bond N5-H···O14 1.99 Å; hydrogen bond N23-H···O9 2.17 Å", "delta_e_ev": 0.076}
{"conformer": "4", "shape": "C1-N2-C3-C4 153°; C3-C4-N5-O6 107°; C4-N5-O6-C7 116°; N5-O6-C7-N8 -13°; C7-N8-O9-H31 -177°; hydrogen bond O14-H···O9 2.06 Å", "delta_e_ev": 0.103}
{"conformer": "5", "shape": "C1-N2-C3-C4 -152°; C3-C4-N5-O6 -22°; C4-N5-O6-C7 114°; N5-O6-C7-N8 -174°; C7-N8-O9-H31 -179°", "delta_e_ev": 0.106}

**CN/C=C(\NO/C=N/O)c1c(CCO)sc(OC(F)(F)F)c1N**

{"conformer": "1", "shape": "C1-N2-C3-C4 -172°; C3-C4-N5-O6 72°; C4-N5-O6-C7 79°; N5-O6-C7-N8 -131°; C7-N8-O9-H31 -180°", "delta_e_ev": 0.000}
{"conformer": "2", "shape": "C1-N2-C3-C4 88°; C3-C4-N5-O6 129°; C4-N5-O6-C7 107°; N5-O6-C7-N8 -154°; C7-N8-O9-H31 -172°", "delta_e_ev": 0.054}
{"conformer": "3", "shape": "C1-N2-C3-C4 -158°; C3-C4-N5-O6 -106°; C4-N5-O6-C7 93°; N5-O6-C7-N8 -132°; C7-N8-O9-H31 -178°", "delta_e_ev": 0.071}
{"conformer": "4", "shape": "C1-N2-C3-C4 157°; C3-C4-N5-O6 -131°; C4-N5-O6-C7 -103°; N5-O6-C7-N8 158°; C7-N8-O9-H31 173°", "delta_e_ev": 0.153}